Conformers, computed (isolated molecules, atoms numbered as in the SMILES, hydrogens last, from a machine-learned potential, ±0.1 kcal/mol)

CP(C)/C=C/C(=O)CC1CC1:

conformer: shape | ΔE (kcal/mol)
1: C1-P2-C4-C5 125°; C4-C5-C6-O7 -180°; C5-C6-C8-C9 177°; C6-C8-C9-C10 -88° | 0.00
2: C1-P2-C4-C5 -124°; C4-C5-C6-O7 -179°; C5-C6-C8-C9 170°; C6-C8-C9-C10 -157° | 0.03
3: C1-P2-C4-C5 132°; C4-C5-C6-O7 0°; C5-C6-C8-C9 -177°; C6-C8-C9-C10 87° | 0.99
4: C1-P2-C4-C5 126°; C4-C5-C6-O7 1°; C5-C6-C8-C9 -76°; C6-C8-C9-C10 89° | 1.33

CP(C)/C=C\C(=O)CC1CC1:

1: C1-P2-C4-C5 174°; C4-C5-C6-O7 -6°; C5-C6-C8-C9 174°; C6-C8-C9-C10 -86° | 0.00
2: C1-P2-C4-C5 -177°; C4-C5-C6-O7 12°; C5-C6-C8-C9 174°; C6-C8-C9-C10 -86° | 0.07
3: C1-P2-C4-C5 72°; C4-C5-C6-O7 -5°; C5-C6-C8-C9 70°; C6-C8-C9-C10 145° | 0.25

CP(C)/C=C\C(=O)CCC#N:

1: C1-P2-C4-C5 74°; C4-C5-C6-O7 -7°; C5-C6-C8-C9 -178°; C6-C8-C9-C10 -179° | 0.00
2: C1-P2-C4-C5 70°; C4-C5-C6-O7 -2°; C5-C6-C8-C9 172°; C6-C8-C9-C10 -69° | 0.56
3: C1-P2-C4-C5 -169°; C4-C5-C6-O7 146°; C5-C6-C8-C9 165°; C6-C8-C9-C10 -72° | 3.15
4: C1-P2-C4-C5 138°; C4-C5-C6-O7 125°; C5-C6-C8-C9 143°; C6-C8-C9-C10 173° | 3.70

CP(C)/C=C\C(=O)CCCl:

1: C1-P2-C4-C5 73°; C4-C5-C6-O7 -7°; C5-C6-C8-C9 -180°; C6-C8-C9-Cl10 -179° | 0.00
2: C1-P2-C4-C5 176°; C4-C5-C6-O7 -8°; C5-C6-C8-C9 157°; C6-C8-C9-Cl10 -72° | 0.37
3: C1-P2-C4-C5 166°; C4-C5-C6-O7 -174°; C5-C6-C8-C9 180°; C6-C8-C9-Cl10 -178° | 2.83
4: C1-P2-C4-C5 139°; C4-C5-C6-O7 122°; C5-C6-C8-C9 151°; C6-C8-C9-Cl10 175° | 3.85
5: C1-P2-C4-C5 118°; C4-C5-C6-O7 -142°; C5-C6-C8-C9 46°; C6-C8-C9-Cl10 56° | 3.86

CP(C)/C=C\C(=O)CCl:

1: C1-P2-C4-C5 172°; C4-C5-C6-O7 -5°; C5-C6-C8-Cl9 52° | 0.00
2: C1-P2-C4-C5 -77°; C4-C5-C6-O7 9°; C5-C6-C8-Cl9 53° | 0.29
3: C1-P2-C4-C5 137°; C4-C5-C6-O7 -157°; C5-C6-C8-Cl9 58° | 1.94

CP(C)/C=C\C(=O)CN:

1: C1-P2-C4-C5 74°; C4-C5-C6-O7 -8°; C5-C6-C8-N9 -177°; C6-C8-N9-H20 -52° | 0.00
2: C1-P2-C4-C5 -71°; C4-C5-C6-O7 4°; C5-C6-C8-N9 -171°; C6-C8-N9-H20 -25° | 0.57
3: C1-P2-C4-C5 173°; C4-C5-C6-O7 -7°; C5-C6-C8-N9 44°; C6-C8-N9-H20 -167° | 1.94
4: C1-P2-C4-C5 94°; C4-C5-C6-O7 175°; C5-C6-C8-N9 180°; C6-C8-N9-H20 -62° | 3.14